Bond lengths and angles (calculated, gas phase, atoms numbered as in the SMILES, hydrogens last):

COc1cc(N(C=O)[C@H]2CCC[C@H]3C[C@H](Cl)C[C@@H]32)co1:

bond	length (Å)
C1-O2	1.422
O2-C3	1.331
C3:C4	1.357
C4:C5	1.441
C5-N6	1.408
N6-C7	1.368
C7=O8	1.211
N6-C9	1.466
C9-C10	1.531
C10-C11	1.531
C11-C12	1.531
C12-C13	1.516
C13-C14	1.521
C14-C15	1.534
C15-Cl16	1.802
C15-C17	1.547
C17-C18	1.530
C5:C19	1.357
C19:O20	1.373
O20:C3	1.343
C18-C9	1.517
C18-C13	1.527

angle	value (degrees)
C1-O2-C3	113.2
O2-C3-C4	134.3
O2-C3-O20	113.4
C4-C3-O20	112.3
C3-C4-C5	104.5
C4-C5-N6	125.1
C4-C5-C19	106.9
N6-C5-C19	127.9
C5-N6-C7	119.4
C5-N6-C9	121.6
C7-N6-C9	118.8
N6-C7-O8	125.9
N6-C9-C10	113.6
N6-C9-C18	113.1

COc1cc(N(C=O)[C@H]2CCC[C@H]3C[C@@H](Cl)C[C@H]32)co1:

bond	length (Å)
C1-O2	1.422
O2-C3	1.329
C3:C4	1.359
C4:C5	1.442
C5-N6	1.406
N6-C7	1.366
C7=O8	1.213
N6-C9	1.475
C9-C10	1.526
C10-C11	1.526
C11-C12	1.524
C12-C13	1.528
C13-C14	1.529
C14-C15	1.542
C15-Cl16	1.798
C15-C17	1.537
C17-C18	1.533
C5:C19	1.354
C19:O20	1.374
O20:C3	1.342
C18-C9	1.529
C18-C13	1.539

angle	value (degrees)
C1-O2-C3	113.4
O2-C3-C4	134.3
O2-C3-O20	113.4
C4-C3-O20	112.3
C3-C4-C5	104.4
C4-C5-N6	126.0
C4-C5-C19	107.1
N6-C5-C19	126.9
C5-N6-C7	118.9
C5-N6-C9	117.7
C7-N6-C9	123.4
N6-C7-O8	125.7
N6-C9-C10	113.3
N6-C9-C18	113.2

COc1cc(N(C=O)[C@H]2CCC[C@H]3C[C@@H](Cl)C[C@@H]32)co1:

bond	length (Å)
C1-O2	1.424
O2-C3	1.329
C3:C4	1.358
C4:C5	1.444
C5-N6	1.409
N6-C7	1.366
C7=O8	1.214
N6-C9	1.465
C9-C10	1.528
C10-C11	1.530
C11-C12	1.530
C12-C13	1.517
C13-C14	1.534
C14-C15	1.547
C15-Cl16	1.808
C15-C17	1.532
C17-C18	1.520
C5:C19	1.354
C19:O20	1.370
O20:C3	1.346
C18-C9	1.515
C18-C13	1.526

angle	value (degrees)
C1-O2-C3	113.2
O2-C3-C4	134.3
O2-C3-O20	113.4
C4-C3-O20	112.3
C3-C4-C5	104.3
C4-C5-N6	127.2
C4-C5-C19	107.0
N6-C5-C19	125.8
C5-N6-C7	119.6
C5-N6-C9	120.6
C7-N6-C9	119.8
N6-C7-O8	125.1
N6-C9-C10	111.5
N6-C9-C18	112.5

COc1cc(N(N)/C=C/CCO)cc(S(C)(=O)=O)c1:

bond	length (Å)
C1-O2	1.416
O2-C3	1.355
C3:C4	1.390
C4:C5	1.402
C5-N6	1.399
N6-N7	1.398
N6-C8	1.384
C8=C9	1.343
C9-C10	1.498
C10-C11	1.525
C11-O12	1.416
C5:C13	1.395
C13:C14	1.391
C14-S15	1.767
S15-C16	1.768
S15=O17	1.433
S15=O18	1.434
C14:C19	1.382
C19:C3	1.396

angle	value (degrees)
C1-O2-C3	117.3
O2-C3-C4	123.6
O2-C3-C19	115.6
C4-C3-C19	120.9
C3-C4-C5	120.2
C4-C5-N6	119.4
C4-C5-C13	119.7
N6-C5-C13	120.9
C5-N6-N7	117.3
C5-N6-C8	123.0
N7-N6-C8	119.1
N6-C8-C9	126.0
C8-C9-C10	122.1
C9-C10-C11	111.6